Reaction thermochemistry (calculated, isolated molecules, 298.15 K, ±0.6 kcal/mol):

| reaction | heat of reaction (kcal/mol) | ΔG (kcal/mol) |
| --- | --- | --- |
| O=C(O)C1CCCS1 + ClCl (chlorine) ⇌ O=C(O)C1SCCC1Cl + Cl (hydrogen chloride) | -29.8 | -29.1 |
| O=C(O)C1CCCS1 + CO (methanol) ⇌ COC(=O)C1CCCS1 + O (water) | -5.2 | -4.1 |